Tautomers (calculated, gas phase, 298.15 K, ±2 kJ/mol)

| tautomer A | tautomer B | ΔH (A to B) (kJ/mol) | ΔG (A to B) (kJ/mol) |
| --- | --- | --- | --- |
| O=C(O)C1C2CCCC21 | OC(O)=C1C2CCCC12 | 161.0 | 156.5 |
| O=CC1C2CCCC12 | OC=C1C2CCCC12 | 85.6 | 84.5 |
| CC(=O)NC1=CCCS1(=O)=O | C=C(O)NC1=CCCS1(=O)=O | 102.0 | 104.8 |
| CC(=O)NC1=CCCS1(=O)=O | C=C(O)N=C1CCCS1(=O)=O | 114.3 | 118.9 |
| CC(=O)NC1=CCCS1(=O)=O | CC(=O)N=C1CCCS1(=O)=O | 48.3 | 48.6 |
| CC(=O)NC1=CCCS1(=O)=O | CC(O)=NC1=CCCS1(=O)=O | 36.4 | 40.7 |
| NC(=O)C1=CCCS1(=O)=O | N=C(O)C1=CCCS1(=O)=O | 56.1 | 56.1 |
| Nc1ccc(C2=CCCS2(=O)=O)cc1 | N=C1C=CC(=C2CCCS2(=O)=O)C=C1 | 86.6 | 88.4 |
| O=S1(=O)CCC=C1S | O=S1(=O)CCCC1=S | 20.9 | 21.8 |
| COC(=O)C1CC2CCCC1C2 | COC(O)=C1CC2CCCC1C2 | 112.9 | 110.6 |